# Computed bonds broken and formed (isolated molecules, 298.15 K, bond dissociation enthalpies in kJ/mol, machine-learned potential, ±3 kJ/mol)

COc1cccc(S(=O)(=O)NCCO)c1 + [H][H] -> CO + O=S(=O)(NCCO)c1ccccc1: ΔH -46.8 kJ/mol
  broken: O-C in COc1cccc(S(=O)(=O)NCCO)c1 430.2, H-H in [H][H] 435.4
  formed: O-H in CO 438.1, C-H in O=S(=O)(NCCO)c1ccccc1 474.3